Geometry and vibrations, calculated (gas phase, Å, at the energy minimum)

Oc1ccccc1F, C6H5FO

Harmonic vibrations (cm^-1): 194, 290, 295, 413, 441, 455, 558, 567, 581, 725, 760, 777, 862, 863, 946, 988, 1044, 1112, 1168, 1192, 1254, 1296, 1323, 1390, 1509, 1548, 1658, 1666, 3197, 3208, 3215, 3222, 3822
Zero-point energy: 60.8 kcal/mol
Entropy at 298.15 K (vibrations below 60 cm^-1 counted as 60): 329.4 J/(mol K)
Rotational constants (GHz): 3.367, 2.246, 1.347

13
Oc1ccccc1F C6H5FO
H 0.2494 -1.4683 2.0730
H -2.5333 -0.0281 -0.8681
C 0.0086 -0.8821 1.1989
F 2.2670 -0.1819 1.0527
C 1.0022 -0.1585 0.5758
C -0.5184 0.6580 -1.0714
C 0.7690 0.6152 -0.5539
H -2.0720 -1.3925 1.1452
H 2.5790 1.1607 -0.6654
H -0.7017 1.2564 -1.9515
C -1.5352 -0.0649 -0.4576
O 1.7644 1.3182 -1.1511
C -1.2790 -0.8322 0.6735

Sc1ccccc1Br, C6H5BrS

Harmonic vibrations (cm^-1): 118, 125, 186, 224, 280, 370, 435, 449, 510, 655, 708, 734, 758, 869, 931, 960, 995, 1047, 1057, 1139, 1155, 1180, 1285, 1302, 1462, 1495, 1606, 1628, 2715, 3183, 3197, 3207, 3218
Zero-point energy: 56.0 kcal/mol
Entropy at 298.15 K (vibrations below 60 cm^-1 counted as 60): 372.6 J/(mol K)
Rotational constants (GHz): 1.663, 0.989, 0.620

13
Sc1ccccc1Br C6H5BrS
H -1.4622 -1.0561 1.6392
C -0.4459 -0.9511 -0.2431
Br 0.9629 -0.7294 -2.7441
H 0.9324 2.4464 1.0549
C -0.7972 -0.4662 1.0231
C 0.4143 -0.1741 -1.0216
H 1.5702 1.6159 -1.1873
H -0.5967 1.0894 2.4718
C 0.9065 1.0420 -0.5580
S -1.1375 -2.4978 -0.7049
C 0.5464 1.5029 0.6989
H -0.5841 -2.5641 -1.9193
C -0.3091 0.7422 1.4901